# Calculated geometry (isolated molecules, Å, at the energy minimum)

## CC(C)CC(=O)C(=O)Cc1ccncc1, C12H15NO2

30
C12H15NO2
C 1.6903 -0.8852 -0.3730
C 1.1517 -0.1265 -1.5799
C 1.9072 -0.5102 -2.8449
C 1.2407 1.3945 -1.3710
C 0.3995 1.8375 -0.2138
O 0.8279 2.2690 0.8342
C -1.1261 1.7293 -0.3907
O -1.6125 1.7725 -1.4970
C -1.9284 1.5565 0.8786
C -1.6277 0.1896 1.4411
C -2.0946 -0.9548 0.7993
C -1.7508 -2.2011 1.3073
N -0.9869 -2.3776 2.3887
C -0.5439 -1.2746 2.9966
C -0.8281 0.0161 2.5649
H 1.1457 -0.6470 0.5411
H 2.7414 -0.6403 -0.2088
H 1.6151 -1.9605 -0.5326
H 0.0985 -0.3869 -1.7179
H 1.8449 -1.5836 -3.0210
H 2.9624 -0.2471 -2.7520
H 1.5051 0.0032 -3.7178
H 2.2708 1.6916 -1.1747
H 0.8803 1.8971 -2.2698
H -1.6391 2.3248 1.5931
H -2.9811 1.6561 0.6239
H -2.7139 -0.8792 -0.0852
H -2.1037 -3.1023 0.8228
H 0.0750 -1.4303 3.8707
H -0.4196 0.8697 3.0874

Rotational constants (GHz): 0.813, 0.482, 0.402

## BrCNc1cccc(Cc2ccccc2)c1, C14H14BrN

30
C14H14BrN
Br -1.8978 2.2256 -2.6634
C -3.4553 1.4451 -1.6255
N -3.4170 0.0656 -1.4564
C -2.4484 -0.5644 -0.6619
C -2.3711 -1.9572 -0.6795
C -1.4375 -2.6075 0.1136
C -0.5712 -1.8834 0.9247
C -0.6393 -0.4926 0.9460
C 0.3502 0.3089 1.7530
C 1.6848 0.4368 1.0520
C 1.7614 0.9765 -0.2339
C 2.9854 1.0928 -0.8791
C 4.1531 0.6677 -0.2507
C 4.0864 0.1281 1.0271
C 2.8575 0.0147 1.6723
C -1.5818 0.1606 0.1548
H -4.3129 1.7450 -2.2115
H -3.4083 1.9796 -0.6857
H -3.6948 -0.4688 -2.2624
H -3.0473 -2.5236 -1.3067
H -1.3860 -3.6870 0.0962
H 0.1658 -2.3947 1.5293
H 0.5033 -0.1637 2.7239
H -0.0595 1.3035 1.9404
H 0.8575 1.2965 -0.7377
H 3.0281 1.5124 -1.8744
H 5.1047 0.7551 -0.7555
H 4.9868 -0.2064 1.5229
H 2.8103 -0.4066 2.6685
H -1.6070 1.2414 0.1596

Rotational constants (GHz): 0.553, 0.252, 0.188

## C=C(C)/C=C/O, C5H8O

14
C5H8O
C 1.3299 1.4739 -0.4262
C 0.4105 0.4986 -0.3733
C -0.2767 0.0075 -1.6139
C 0.0580 -0.1097 0.9040
C -0.8515 -1.0809 1.0462
O -1.2059 -1.6699 2.2191
H 1.6047 1.9357 -1.3635
H 1.8238 1.8253 0.4693
H -1.3559 0.1495 -1.5438
H -0.0966 -1.0579 -1.7637
H 0.0835 0.5433 -2.4884
H 0.5744 0.2601 1.7846
H -1.4040 -1.4989 0.2186
H -0.6942 -1.2765 2.9310

Rotational constants (GHz): 8.326, 1.969, 1.608

## CCN(C=O)CC(C)C, C7H15NO

24
C7H15NO
C -1.9921 1.0237 -1.1749
C -1.2275 1.6369 -0.0117
N 0.1855 1.2861 -0.0015
C 1.0176 1.9483 -0.8362
O 0.6688 2.8106 -1.6214
C 0.6721 0.2673 0.9040
C 0.2284 -1.1533 0.5582
C 0.7199 -2.1069 1.6392
C 0.7379 -1.5696 -0.8137
H -1.5535 1.3483 -2.1158
H -1.9743 -0.0642 -1.1349
H -3.0314 1.3492 -1.1497
H -1.2946 2.7226 -0.0682
H -1.6477 1.3169 0.9422
H 2.0660 1.6293 -0.7340
H 1.7641 0.3087 0.8937
H 0.3485 0.5133 1.9192
H -0.8653 -1.1736 0.5513
H 0.4171 -3.1303 1.4225
H 0.3261 -1.8376 2.6194
H 1.8100 -2.0878 1.6970
H 1.8299 -1.5766 -0.8253
H 0.3984 -0.8888 -1.5930
H 0.3958 -2.5726 -1.0661

Rotational constants (GHz): 2.458, 0.983, 0.893

## Fc1cccc(C(F)(F)F)c1, C7H4F4

15
C7H4F4
F -0.5001 2.9203 0.8941
C -0.5485 1.6361 0.5146
C -1.7814 1.0174 0.4087
C -1.8228 -0.3139 0.0120
C -0.6496 -1.0028 -0.2726
C 0.5711 -0.3480 -0.1588
C 1.8466 -1.0946 -0.4220
F 1.6741 -2.0771 -1.3109
F 2.3255 -1.6587 0.6956
F 2.8054 -0.2908 -0.8927
C 0.6373 0.9827 0.2394
H -2.6790 1.5744 0.6311
H -2.7756 -0.8142 -0.0780
H -0.6814 -2.0348 -0.5869
H 1.5783 1.5040 0.3267

Rotational constants (GHz): 2.130, 0.731, 0.601

## CC(=O)[C@@H]1CNCCC[C@@H](OC(=O)c2nnn[nH]2)[C@@H]1N, C11H18N6O3

38
C11H18N6O3
C -1.6583 -3.0170 1.3710
C -2.0401 -2.4417 0.0309
O -2.6813 -3.0874 -0.7671
C -1.6186 -1.0056 -0.2768
C -2.0337 -0.6521 -1.6982
N -1.6352 0.7014 -2.0625
C -2.2765 1.7596 -1.2789
C -1.2705 2.5237 -0.4273
C -0.4746 1.6909 0.5774
C 0.3957 0.6124 -0.0644
O 1.6672 0.6072 0.6701
C 2.7963 0.6551 -0.0533
O 2.8888 0.6513 -1.2465
C 3.9544 0.7129 0.8728
N 5.2289 0.6917 0.5572
N 5.8966 0.7688 1.7347
N 5.0754 0.8355 2.7341
N 3.8490 0.7995 2.2077
C -0.1278 -0.8257 0.0430
N 0.6383 -1.7937 -0.7302
H -1.7901 -2.2908 2.1729
H -0.6070 -3.3035 1.3416
H -2.2609 -3.8996 1.5608
H -2.1847 -0.3839 0.4253
H -1.5668 -1.3504 -2.3928
H -3.1146 -0.8123 -1.7782
H -1.8181 0.8404 -3.0442
H -3.0677 1.3418 -0.6465
H -2.7654 2.4689 -1.9486
H -1.7960 3.3136 0.1142
H -0.5630 3.0146 -1.0994
H 0.1897 2.3679 1.1150
H -1.1357 1.2516 1.3291
H 0.6213 0.8606 -1.0951
H 3.0244 0.8359 2.7811
H -0.0021 -1.0908 1.0966
H 0.6628 -1.5245 -1.7061
H 1.6000 -1.8263 -0.4194

Rotational constants (GHz): 0.600, 0.184, 0.162